Reaction thermochemistry, calculated (isolated molecules, 298.15 K, ±0.4 to 0.8 kcal/mol):

reaction: type | heat of reaction (kcal/mol) | Gibbs energy of reaction (kcal/mol)
C=CC(=C)C(Br)CBr ⇌ C=CC(=C)C=C + BrBr (bromine): reverse of the addition of bromine to the C=C bond | 26.5 | 15.1
C=CC(=C)C(C)Cl ⇌ C=CC(=C)C=C + Cl (hydrogen chloride): reverse of the addition of hydrogen chloride to the C=C bond | 14.6 | 3.7
C=CC1(C=C)CC=CCC1 ⇌ C=CC(=C)C=C + C=CC=C (1,3-butadiene): reverse of the Diels-Alder reaction with 1,3-butadiene | 34.0 | 19.0
C=CC1=CCCCC1 ⇌ C=CC(=C)C=C + C=C (ethylene): reverse of the Diels-Alder reaction with ethylene | 44.0 | 30.0
C=CC(=C)C1CC=CCC1N(C)C ⇌ C=CC(=C)C=CN(C)C + C=CC=C (1,3-butadiene): reverse of the Diels-Alder reaction with 1,3-butadiene | 29.0 | 13.5
C=CC=C (1,3-butadiene) + CC=CN(C)C ⇌ C=CC(=C)C=CN(C)C + C (methane): reverse of the exchange of groups with methane | -7.6 | -5.8
C=CC (propene) + C=CC=CN(C)C ⇌ C=CC(=C)C=CN(C)C + C (methane): reverse of the exchange of groups with methane | -5.7 | -3.4
C=CC(=C)CCN(C)C ⇌ C=CC(=C)C=CN(C)C + [H][H] (hydrogen): reverse of the hydrogenation of the C=C bond | 21.6 | 12.7
C=C(C=O)CCCl ⇌ C=CC(=C)C=O + Cl (hydrogen chloride): reverse of the addition of hydrogen chloride to the C=C bond | 14.3 | 3.8
C=CC(C)(Br)C=O ⇌ C=CC(=C)C=O + Br (hydrogen bromide): reverse of the addition of hydrogen bromide to the C=C bond | 13.0 | 2.4
C=C (ethylene) + C=C(C)C=O ⇌ C=CC(=C)C=O + C (methane): reverse of the exchange of groups with methane | -5.1 | -3.9
C=CC(=C)C(=O)O + O (water) ⇌ C=CC(=C)C=O + OO (hydrogen peroxide): reverse of the oxidation of the C(=O)-H group with hydrogen peroxide | 85.7 | 84.3
C=C(CC)CCBr ⇌ C=CC(=C)CC + Br (hydrogen bromide): reverse of the addition of hydrogen bromide to the C=C bond | 13.2 | 3.2
C=CC1(CC)CC=CCC1 ⇌ C=CC(=C)CC + C=CC=C (1,3-butadiene): reverse of the Diels-Alder reaction with 1,3-butadiene | 35.0 | 20.1
C=CC (propene) + C=CCC (1-butene) ⇌ C=CC(=C)CC + C (methane): reverse of the exchange of groups with methane | -8.6 | -5.9
C=C(CC)C(C)O ⇌ C=CC(=C)CC + O (water): reverse of the addition of water to the C=C bond | 8.4 | -2.4
C=CC(=C)CC(N)=O ⇌ C=CC(=C)CC#N + O (water): reverse of the addition of water to the C≡N bond | 18.2 | 6.9
N#CCC1=CCCCC1 ⇌ C=CC(=C)CC#N + C=C (ethylene): reverse of the Diels-Alder reaction with ethylene | 41.2 | 27.7
C=CC(C)CC#N ⇌ C=CC(=C)CC#N + [H][H] (hydrogen): reverse of the hydrogenation of the C=C bond | 26.3 | 18.0
C=CC(CO)CC#N ⇌ C=CC(=C)CC#N + O (water): reverse of the addition of water to the C=C bond | 5.0 | -5.5
C=C(CC(C)=O)C(C)Cl ⇌ C=CC(=C)CC(C)=O + Cl (hydrogen chloride): reverse of the addition of hydrogen chloride to the C=C bond | 13.3 | 2.8
C=CC(=C)CC(=O)CCl + Cl (hydrogen chloride) ⇌ C=CC(=C)CC(C)=O + ClCl (chlorine): reverse of the chlorination of a saturated carbon | 25.2 | 24.2
C=C(CC(C)=O)C(Br)CBr ⇌ C=CC(=C)CC(C)=O + BrBr (bromine): reverse of the addition of bromine to the C=C bond | 23.7 | 12.7
C=CC1(CC(C)=O)CC=CCC1 ⇌ C=CC(=C)CC(C)=O + C=CC=C (1,3-butadiene): reverse of the Diels-Alder reaction with 1,3-butadiene | 34.2 | 18.9
C=CC(CO)CF ⇌ C=CC(=C)CF + O (water): reverse of the addition of water to the C=C bond | 5.2 | -5.5
C=CC(CF)CCl ⇌ C=CC(=C)CF + Cl (hydrogen chloride): reverse of the addition of hydrogen chloride to the C=C bond | 10.9 | 0.8
C=C(CF)C(Br)CBr ⇌ C=CC(=C)CF + BrBr (bromine): reverse of the addition of bromine to the C=C bond | 24.9 | 13.9
C=CC(=C)C(F)Cl + Cl (hydrogen chloride) ⇌ C=CC(=C)CF + ClCl (chlorine): reverse of the chlorination of a saturated carbon | 29.5 | 28.8
C=CC(=C)C(O)Cl + Cl (hydrogen chloride) ⇌ C=CC(=C)CO + ClCl (chlorine): reverse of the chlorination of a saturated carbon | 32.2 | 31.4
C=C(CO)C(C)Br ⇌ C=CC(=C)CO + Br (hydrogen bromide): reverse of the addition of hydrogen bromide to the C=C bond | 15.9 | 5.3
C=CC1(CO)CC=CCC1 ⇌ C=CC(=C)CO + C=CC=C (1,3-butadiene): reverse of the Diels-Alder reaction with 1,3-butadiene | 37.1 | 22.0
C=C(CC)CO ⇌ C=CC(=C)CO + [H][H] (hydrogen): reverse of the hydrogenation of the C=C bond | 27.5 | 19.1
C=CC(C)(N)Br ⇌ C=CC(=C)N + Br (hydrogen bromide): reverse of the addition of hydrogen bromide to the C=C bond | 15.5 | 4.8
C=CC1(N)CC=CCC1 ⇌ C=CC(=C)N + C=CC=C (1,3-butadiene): reverse of the Diels-Alder reaction with 1,3-butadiene | 32.1 | 17.3
C=CC(C)N ⇌ C=CC(=C)N + [H][H] (hydrogen): reverse of the hydrogenation of the C=C bond | 21.3 | 13.0
C=C(N)C(Br)CBr ⇌ C=CC(=C)N + BrBr (bromine): reverse of the addition of bromine to the C=C bond | 26.6 | 15.7
C=CC(C)NC(C)=O ⇌ C=CC(=C)NC(C)=O + [H][H] (hydrogen): reverse of the hydrogenation of the C=C bond | 25.5 | 17.0
C=C(NC(C)=O)C1CC=CCC1 ⇌ C=CC(=C)NC(C)=O + C=CC=C (1,3-butadiene): reverse of the Diels-Alder reaction with 1,3-butadiene | 36.9 | 22.1
C=CC(=C)NC(=O)CCl + Cl (hydrogen chloride) ⇌ C=CC(=C)NC(C)=O + ClCl (chlorine): reverse of the chlorination of a saturated carbon | 27.2 | 26.1
C=CC(CO)NC(C)=O ⇌ C=CC(=C)NC(C)=O + O (water): reverse of the addition of water to the C=C bond | 5.2 | -5.8
C=CC(=C)Oc1ccccc1[N+](=O)[O-] + O (water) ⇌ C=CC(=C)Oc1ccccc1 + O[N+](=O)[O-] (nitric acid): reverse of the nitration of the aromatic ring with nitric acid | 25.2 | 23.5
C=C(Oc1ccccc1)C(Br)CBr ⇌ C=CC(=C)Oc1ccccc1 + BrBr (bromine): reverse of the addition of bromine to the C=C bond | 26.2 | 14.6
C=CC(=C)Oc1cccc(Cl)c1 + Cl (hydrogen chloride) ⇌ C=CC(=C)Oc1ccccc1 + ClCl (chlorine): reverse of the chlorination of the aromatic ring | 29.0 | 28.3
C=C(Oc1ccccc1)C(C)Br ⇌ C=CC(=C)Oc1ccccc1 + Br (hydrogen bromide): reverse of the addition of hydrogen bromide to the C=C bond | 15.5 | 4.6
C=CC (propene) + C=CP(C)C ⇌ C=CC(=C)P(C)C + C (methane): reverse of the exchange of groups with methane | -7.4 | -4.5
C=CC(Br)(CBr)P(C)C ⇌ C=CC(=C)P(C)C + BrBr (bromine): reverse of the addition of bromine to the C=C bond | 24.5 | 13.2
C=C(C(C)Cl)P(C)C ⇌ C=CC(=C)P(C)C + Cl (hydrogen chloride): reverse of the addition of hydrogen chloride to the C=C bond | 12.1 | 1.7
C=C (ethylene) + C=C(C)P(C)C ⇌ C=CC(=C)P(C)C + C (methane): reverse of the exchange of groups with methane | -7.8 | -6.2